Electron affinities of radicals (computed, isolated molecules, 298.15 K, machine-learned potential, ±0.5 kcal/mol)

radical: anion; electron affinity (kcal/mol)
CC(=O)O[CH]C(=O)OCN: CC(=O)O[CH-]C(=O)OCN; 42.8
C[CH]C(=O)N(C)C[N+](=O)[O-]: C[CH-]C(=O)N(C)C[N+](=O)[O-]; 44.9
CC[N]c1cccc(C(F)(F)F)c1: CC[N-]c1cccc(C(F)(F)F)c1; 48.4
[CH2]C(=O)OCC(=O)OCN: [CH2-]C(=O)OCC(=O)OCN; 51.8
CC(C)CC([CH]C=O)[N+](=O)[O-]: CC(C)CC([CH-]C=O)[N+](=O)[O-]; 62.0
O=C([N]c1cnns1)NC1CCCN1: O=C([N-]c1cnns1)NC1CCCN1; 71.0
O=C([N]C1CCCN1)Nc1cnns1: O=C([N-]C1CCCN1)Nc1cnns1; 80.9